# Conformers, computed (isolated molecules, atoms numbered as in the SMILES, hydrogens last, ±0.004 eV)

## C[C@H]1CCCCC[C@H]2CCC[C@H](C=O)[C@H]21

{"conformer": "1", "shape": "C11-C12-C13-O14 114°; C7 on C8 axial; C13 on C12 equatorial; C2 on C15 equatorial", "energy_above_the_lowest_ev": 0.000}
{"conformer": "2", "shape": "C11-C12-C13-O14 -137°; C7 on C8 equatorial; C13 on C12 axial; C2 on C15 axial", "energy_above_the_lowest_ev": 0.024}
{"conformer": "3", "shape": "C11-C12-C13-O14 -21°; C7 on C8 axial; C13 on C12 equatorial; C2 on C15 equatorial", "energy_above_the_lowest_ev": 0.036}
{"conformer": "4", "shape": "C11-C12-C13-O14 109°; C7 on C8 axial; C13 on C12 equatorial; C2 on C15 equatorial", "energy_above_the_lowest_ev": 0.078}
{"conformer": "5", "shape": "C11-C12-C13-O14 -127°", "energy_above_the_lowest_ev": 0.136}

## C[C@H]1CCCCC[C@H]2CCC[C@H](C=O)[C@@H]21

{"conformer": "1", "shape": "C11-C12-C13-O14 -118°; C7 on C8 equatorial; C13 on C12 axial; C2 on C15 equatorial", "energy_above_the_lowest_ev": 0.000}
{"conformer": "2", "shape": "C11-C12-C13-O14 6°; C7 on C8 equatorial; C13 on C12 axial; C2 on C15 equatorial", "energy_above_the_lowest_ev": 0.046}
{"conformer": "3", "shape": "C11-C12-C13-O14 -121°; C7 on C8 equatorial; C13 on C12 axial; C2 on C15 equatorial", "energy_above_the_lowest_ev": 0.105}
{"conformer": "4", "shape": "C11-C12-C13-O14 55°; C7 on C8 equatorial; C13 on C12 axial; C2 on C15 equatorial", "energy_above_the_lowest_ev": 0.154}
{"conformer": "5", "shape": "C11-C12-C13-O14 -121°; C7 on C8 equatorial; C13 on C12 axial; C2 on C15 equatorial", "energy_above_the_lowest_ev": 0.172}

## C[C@H]1CCCCC[C@@H]2CCC[C@H](C=O)[C@@H]21

{"conformer": "1", "shape": "C11-C12-C13-O14 3°; C7 on C8 axial; C13 on C12 axial; C2 on C15 equatorial", "energy_above_the_lowest_ev": 0.000}
{"conformer": "2", "shape": "C11-C12-C13-O14 -164°; C7 on C8 equatorial; C13 on C12 equatorial; C2 on C15 axial", "energy_above_the_lowest_ev": 0.043}
{"conformer": "3", "shape": "C11-C12-C13-O14 10°; C7 on C8 equatorial; C13 on C12 equatorial; C2 on C15 axial", "energy_above_the_lowest_ev": 0.086}
{"conformer": "4", "shape": "C11-C12-C13-O14 -171°; C7 on C8 equatorial; C13 on C12 equatorial; C2 on C15 axial", "energy_above_the_lowest_ev": 0.121}
{"conformer": "5", "shape": "C11-C12-C13-O14 119°", "energy_above_the_lowest_ev": 0.237}

## O=[N+]([O-])c1cnc(CO)nc1

{"conformer": "1", "shape": "O1-N2-C4-C5 -180°; N6-C7-C8-O9 -1°; C7-C8-O9-H15 2°; hydrogen bond O9-H···N6 2.04 Å", "energy_above_the_lowest_ev": 0.000}
{"conformer": "2", "shape": "O1-N2-C4-C5 -180°; N6-C7-C8-O9 88°; C7-C8-O9-H15 -179°", "energy_above_the_lowest_ev": 0.199}

16
O=[N+]([O-])c1cnc(CO)nc1 conformer 1, 0.000 eV
O -2.5137 -1.0835 2.5789
N -1.7343 -1.6411 1.8222
O -1.5801 -2.8484 1.7241
C -0.9180 -0.7926 0.9616
C -0.0210 -1.3547 0.0750
N 0.7236 -0.5767 -0.7100
C 0.5560 0.7400 -0.5913
C 1.3960 1.6134 -1.4792
O 2.2654 0.8839 -2.2996
N -0.2890 1.3640 0.2387
C -1.0307 0.5902 1.0202
H 0.0941 -2.4261 -0.0009
H 1.9593 2.2966 -0.8390
H 0.7178 2.2234 -2.0820
H 2.0976 -0.0492 -2.1222
H -1.7230 1.0609 1.7035

16
O=[N+]([O-])c1cnc(CO)nc1 conformer 2, 0.199 eV
O -1.2799 1.8593 3.0660
N -0.9469 0.7035 2.8553
O -0.9965 -0.2077 3.6666
C -0.4452 0.3846 1.5225
C -0.0538 -0.9062 1.2105
N 0.4077 -1.1985 -0.0019
C 0.4660 -0.1914 -0.8802
C 0.9346 -0.5312 -2.2654
O -0.2242 -0.9100 -2.9937
N 0.1214 1.0812 -0.6571
C -0.3414 1.3701 0.5561
H -0.1128 -1.6980 1.9431
H 1.4065 0.3494 -2.7019
H 1.6490 -1.3526 -2.2031
H 0.0457 -1.1423 -3.8835
H -0.6302 2.3896 0.7667

## C#Cc1c(F)c(NC(=O)N[C@H]2CCCCN2)cc(/C=N/O)c1Cl

{"conformer": "1", "shape": "C4-C6-N7-C8 -176°; C6-N7-C8-O9 0°; N7-C8-N10-C11 27°; C8-N10-C11-C12 164°; C17-C18-C19-N20 -4°; N10 on C11 equatorial; hydrogen bond N7-H···N16 1.98 Å", "energy_above_the_lowest_ev": 0.000}
{"conformer": "2", "shape": "C4-C6-N7-C8 151°; C6-N7-C8-O9 175°; N7-C8-N10-C11 -173°; C8-N10-C11-C12 -71°; C17-C18-C19-N20 12°; N10 on C11 equatorial; hydrogen bond N16-H···O9 2.27 Å", "energy_above_the_lowest_ev": 0.245}
{"conformer": "3", "shape": "C4-C6-N7-C8 -175°; C6-N7-C8-O9 -5°; N7-C8-N10-C11 -32°; C8-N10-C11-C12 -56°; C17-C18-C19-N20 -1°; hydrogen bond N7-H···N16 1.93 Å", "energy_above_the_lowest_ev": 0.280}
{"conformer": "4", "shape": "C4-C6-N7-C8 166°; C6-N7-C8-O9 2°; N7-C8-N10-C11 -176°; C8-N10-C11-C12 73°; C17-C18-C19-N20 -1°", "energy_above_the_lowest_ev": 0.356}
{"conformer": "5", "shape": "C4-C6-N7-C8 -179°; C6-N7-C8-O9 -1°; N7-C8-N10-C11 -175°; C8-N10-C11-C12 75°; C17-C18-C19-N20 0°", "energy_above_the_lowest_ev": 0.364}

## C#CC[Si](C)(C)[C@H](C)Oc1ccccc1NC(=O)c1ccccc1

{"conformer": "1", "shape": "C2-C3-Si4-C5 -177°; C3-Si4-C7-C8 82°; Si4-C7-O9-C10 -163°; C7-O9-C10-C11 15°; C14-C15-N16-C17 9°", "energy_above_the_lowest_ev": 0.000}
{"conformer": "2", "shape": "C2-C3-Si4-C5 -45°; C3-Si4-C7-C8 -179°; Si4-C7-O9-C10 -147°; C7-O9-C10-C11 -17°; C14-C15-N16-C17 0°", "energy_above_the_lowest_ev": 0.038}
{"conformer": "3", "shape": "C2-C3-Si4-C5 -62°; C3-Si4-C7-C8 -178°; Si4-C7-O9-C10 -164°; C7-O9-C10-C11 62°; C14-C15-N16-C17 0°", "energy_above_the_lowest_ev": 0.043}
{"conformer": "4", "shape": "C2-C3-Si4-C5 61°; C3-Si4-C7-C8 -179°; Si4-C7-O9-C10 -159°; C7-O9-C10-C11 5°; C14-C15-N16-C17 6°", "energy_above_the_lowest_ev": 0.053}
{"conformer": "5", "shape": "C2-C3-Si4-C5 -172°; C3-Si4-C7-C8 -65°; Si4-C7-O9-C10 -80°; C7-O9-C10-C11 -24°; C14-C15-N16-C17 7°", "energy_above_the_lowest_ev": 0.083}